**Calculated proton affinities (isolated molecules, 298.15 K, from a machine-learned potential, ±0.02 eV)**

**CC(=O)COC(=O)CS**

{"ion_formed": "CC(=O)COC(=[OH+])CS", "atom": "O", "proton_affinity_ev": 8.786}
{"ion_formed": "CC(=O)COC(=O)C[SH2+]", "atom": "S", "proton_affinity_ev": 8.370}

**CC(=O)COC(=O)C[N+](=O)[O-]**

{"ion_formed": "CC(=[OH+])COC(=O)C[N+](=O)[O-]", "atom": "O", "proton_affinity_ev": 8.651}
{"ion_formed": "CC(=O)COC(=[OH+])C[N+](=O)[O-]", "atom": "O", "proton_affinity_ev": 8.479}

**CC(=O)NCC(=O)OCC(=O)O**

{"ion_formed": "CC(=[OH+])NCC(=O)OCC(=O)O", "atom": "O", "proton_affinity_ev": 9.473}

**CC(=O)NCC(=O)OCC(C)C**

{"ion_formed": "CC(=[OH+])NCC(=O)OCC(C)C", "atom": "O", "proton_affinity_ev": 9.467}

**CC(=O)NCC(=O)OCC(F)(F)F**

{"ion_formed": "CC(=[OH+])NCC(=O)OCC(F)(F)F", "atom": "O", "proton_affinity_ev": 9.179}

**CC(=O)NCC(=O)OCC1CC1**

{"ion_formed": "CC(=[OH+])NCC(=O)OCC1CC1", "atom": "O", "proton_affinity_ev": 9.479}